Computed enthalpies of homolysis (isolated molecules, 298.15 K, some bonds left out, machine-learned potential, ±2 kJ/mol):

O=CN(CC1CCC1)CC1CO1:

bond: radicals formed; enthalpy of homolysis (kJ/mol)
C-N: [CH]=O (formyl radical) + C1CC(C[N]CC2CO2)C1; 396
C-N: O=C[N]CC1CO1 + [CH2]C1CCC1; 394
C-C: [CH2]N(C=O)CC1CO1 + [CH]1CCC1; 353
C-N: O=C[N]CC1CCC1 + [CH2]C1CO1; 381
C-C: [CH2]N(C=O)CC1CCC1 + [CH]1CO1; 374
C-H: O=[C]N(CC1CCC1)CC1CO1 + [H] (hydrogen atom); 395
C-H: O=CN([CH]C1CCC1)CC1CO1 + [H] (hydrogen atom); 390
C-H: O=CN(C[C]1CCC1)CC1CO1 + [H] (hydrogen atom); 416
C-H: O=CN(CC1[CH]CC1)CC1CO1 + [H] (hydrogen atom); 423
C-H: O=CN(CC1C[CH]C1)CC1CO1 + [H] (hydrogen atom); 418
C-H: O=CN([CH]C1CO1)CC1CCC1 + [H] (hydrogen atom); 391
C-H: O=CN(C[C]1CO1)CC1CCC1 + [H] (hydrogen atom); 435
C-H: O=CN(CC1CCC1)CC1[CH]O1 + [H] (hydrogen atom); 431

C=CC(OC=CCN)S(C)(=O)=O:

C-C: [CH]=C (vinyl radical) + CS(=O)(=O)[CH]OC=CCN; 417
C-O: C=C[CH]S(C)(=O)=O + NCC=C[O]; 203
C-C: [CH]=COC(C=C)S(C)(=O)=O + [CH2]N; 404
C-N: [CH2]C=COC(C=C)S(C)(=O)=O + [NH2] (amino radical); 291
C-S: C=C[CH]OC=CCN + C[S](=O)=O; 223
C-S: C=CC(OC=CCN)[S](=O)=O + [CH3] (methyl radical); 295
C-H: [CH]=CC(OC=CCN)S(C)(=O)=O + [H] (hydrogen atom); 470
C-H: C=[C]C(OC=CCN)S(C)(=O)=O + [H] (hydrogen atom); 467
C-H: C=C[C](OC=CCN)S(C)(=O)=O + [H] (hydrogen atom); 358
C-H: C=CC(O[C]=CCN)S(C)(=O)=O + [H] (hydrogen atom); 455
C-H: C=CC(OC=[C]CN)S(C)(=O)=O + [H] (hydrogen atom); 461
C-H: C=CC(OC=C[CH]N)S(C)(=O)=O + [H] (hydrogen atom); 334
N-H: C=CC(OC=CC[NH])S(C)(=O)=O + [H] (hydrogen atom); 423
C-H: [CH2]S(=O)(=O)C(C=C)OC=CCN + [H] (hydrogen atom); 439

COC(=O)C(C#N)CCO:

C-O: [CH3] (methyl radical) + N#CC(CCO)C([O])=O; 375
C-O: C[O] (methoxy radical) + N#CC([C]=O)CCO; 423
C-C: CO[C]=O + N#C[CH]CCO; 345
C-C: COC(=O)[CH]CCO + [C]#N; 460
C-C: COC(=O)[CH]C#N + [CH2]CO; 340
C-C: [CH2]C(C#N)C(=O)OC + [CH2]O; 375
C-O: [CH2]CC(C#N)C(=O)OC + [OH] (hydroxyl radical); 399
C-H: [CH2]OC(=O)C(C#N)CCO + [H] (hydrogen atom); 418
C-H: COC(=O)[C](C#N)CCO + [H] (hydrogen atom); 363
C-H: COC(=O)C(C#N)[CH]CO + [H] (hydrogen atom); 419
C-H: COC(=O)C(C#N)C[CH]O + [H] (hydrogen atom); 395
O-H: COC(=O)C(C#N)CC[O] + [H] (hydrogen atom); 441

CC(C)(C)COC(=O)CC(N)=O:

C-C: [CH3] (methyl radical) + C[C](C)COC(=O)CC(N)=O; 367
C-C: C[C](C)C (tert-butyl radical) + [CH2]OC(=O)CC(N)=O; 370
C-O: [CH2]C(C)(C)C + NC(=O)CC([O])=O; 391
C-O: CC(C)(C)C[O] + NC(=O)C[C]=O; 423
C-C: CC(C)(C)CO[C]=O + [CH2]C(N)=O; 380
C-C: [CH2]C(=O)OCC(C)(C)C + N[C]=O; 353
C-N: CC(C)(C)COC(=O)C[C]=O + [NH2] (amino radical); 426
C-H: [CH2]C(C)(C)COC(=O)CC(N)=O + [H] (hydrogen atom); 430
C-H: CC(C)(C)[CH]OC(=O)CC(N)=O + [H] (hydrogen atom); 415
C-H: CC(C)(C)COC(=O)[CH]C(N)=O + [H] (hydrogen atom); 389
N-H: CC(C)(C)COC(=O)CC([NH])=O + [H] (hydrogen atom); 480

C=CC=CC1CCC1:

C-C: [CH]=C (vinyl radical) + [CH]=CC1CCC1; 487
C-C: [CH]=CC=C + [CH]1CCC1; 432
C-H: [CH]=CC=CC1CCC1 + [H] (hydrogen atom); 470
C-H: C=[C]C=CC1CCC1 + [H] (hydrogen atom); 429
C-H: C=C[C]=CC1CCC1 + [H] (hydrogen atom); 428
C-H: C=CC=[C]C1CCC1 + [H] (hydrogen atom); 454
C-H: C=CC=C[C]1CCC1 + [H] (hydrogen atom); 334
C-H: C=CC=CC1[CH]CC1 + [H] (hydrogen atom); 421
C-H: C=CC=CC1C[CH]C1 + [H] (hydrogen atom); 420

O=C(COC(F)(F)F)Cc1cccs1:

C-C: O=[C]Cc1cccs1 + [CH2]OC(F)(F)F; 346
C-O: [CH2]C(=O)Cc1cccs1 + [O]C(F)(F)F; 376
C-O: [O]CC(=O)Cc1cccs1 + F[C](F)F; 429
C-F: O=C(CO[C](F)F)Cc1cccs1 + [F] (fluorine atom); 537
C-C: O=[C]COC(F)(F)F + [CH2]c1cccs1; 296
C-C: [CH2]C(=O)COC(F)(F)F + [c]1cccs1; 422
C-H: O=C([CH]OC(F)(F)F)Cc1cccs1 + [H] (hydrogen atom); 379
C-H: O=C([CH]c1cccs1)COC(F)(F)F + [H] (hydrogen atom); 332
C-H: O=C(COC(F)(F)F)Cc1[c]ccs1 + [H] (hydrogen atom); 485
C-H: O=C(COC(F)(F)F)Cc1c[c]cs1 + [H] (hydrogen atom); 484
C-H: O=C(COC(F)(F)F)Cc1cc[c]s1 + [H] (hydrogen atom); 493